Deprotonation enthalpies (computed, isolated molecules, 298.15 K, ±0.7 kcal/mol)

CCN(C(=O)OC)C1(SC)CC(C#N)CCN1C:

ion formed	atom	deprotonation enthalpy (kcal/mol)
CCN(C(=O)OC)C1(SC)C[C-](C#N)CCN1C	C	368.8

CCN(C)C(CCl)c1sc(F)c(C(=O)OC)c1CS(C)(=O)=O:

ion formed	atom	deprotonation enthalpy (kcal/mol)
CCN(C)C(CCl)c1sc(F)c(C(=O)OC)c1[CH-]S(C)(=O)=O	C	352.3
[CH2-]S(=O)(=O)Cc1c(C(CCl)N(C)CC)sc(F)c1C(=O)OC	C	358.3

CCN(C)c1cc(S(N)(=O)=O)nc(C(F)(F)CC(CCO)=NO)n1:

ion formed	atom	deprotonation enthalpy (kcal/mol)
CCN(C)c1cc(S([NH-])(=O)=O)nc(C(F)(F)CC(CCO)=NO)n1	N	332.0
CCN(C)c1cc(S(N)(=O)=O)nc(C(F)(F)CC(CCO)=N[O-])n1	O	336.0

CCN(C)c1ccc(S(=O)(=O)C2(F)CC3CCCNC3C2)c(N)c1:

ion formed	atom	deprotonation enthalpy (kcal/mol)
CCN(C)c1ccc(S(=O)(=O)C2(F)CC3CCCNC3C2)c([NH-])c1	N	354.3
CCN(C)c1ccc(S(=O)(=O)C2(F)CC3CCC[N-]C3C2)c(N)c1	N	382.7

CCN(C)c1nc(S(=O)(=O)N[Si](C)(C)C)ns1:

ion formed	atom	deprotonation enthalpy (kcal/mol)
CCN(C)c1nc(S(=O)(=O)[N-][Si](C)(C)C)ns1	N	337.2

CCN(CC#C[Si](C)(C)C)C1C(CCO)CCCNC1P(C)C:

ion formed	atom	deprotonation enthalpy (kcal/mol)
CCN(CC#C[Si](C)(C)C)C1C(CC[O-])CCCNC1P(C)C	O	364.8
CCN(CC#C[Si](C)(C)C)C1C(CCO)CCC[N-]C1P(C)C	N	373.2

CCN(CC(CC=NO)C(C)(C)C)c1ccccc1:

ion formed	atom	deprotonation enthalpy (kcal/mol)
CCN(CC(CC=N[O-])C(C)(C)C)c1ccccc1	O	352.1

CCN(CNc1ncn[nH]1)COC(C)=O:

ion formed	atom	deprotonation enthalpy (kcal/mol)
CCN(CNc1ncn[n-]1)COC(C)=O	N	340.9
CCN(C[N-]c1ncn[nH]1)COC(C)=O	N	348.2
[CH2-]C(=O)OCN(CC)CNc1ncn[nH]1	C	353.1